Distorted molecules: calculated positions (Å) and forces (eV/Å, ±0.009); atoms in the order of the SMILES, hydrogens last

## COc1ccc([C@@H]2N[C@@H]2CO)cc1

Energy above the relaxed shape: 6.425 eV

atom  x (Å)   y (Å)   z (Å)   Fx (eV/Å)  Fy (eV/Å)  Fz (eV/Å)
C1    -0.003  3.327   -2.676  0.002      4.009      -6.506
O2    0.026   3.476   -1.369  -0.468     0.614      2.955
C3    0.157   2.359   -0.685  0.838      -6.150     -1.899
C4    0.057   2.284   0.694   -1.349     0.126      1.128
C5    0.154   1.026   1.411   2.024      1.169      -3.536
C6    0.610   -0.144  0.598   -1.689     0.520      7.359
C7    0.807   -1.415  1.550   0.018      1.847      -0.269
N8    1.048   -2.650  0.944   -2.050     -0.291     -2.189
C9    -0.231  -2.563  1.728   2.455      15.078     -22.266
C10   -1.508  -2.430  0.893   1.464      -5.821     6.294
O11   -1.737  -3.757  0.475   -0.528     -0.475     -1.542
C12   0.727   -0.135  -0.727  -1.269     2.255      -1.864
C13   0.399   1.017   -1.503  -0.660     2.207      11.079
H14   -0.794  2.735   -3.221  0.459      0.222      1.348
H15   0.958   3.130   -3.203  -0.193     -0.616     0.884
H16   -0.132  4.455   -3.065  -0.196     -2.322     0.574
H17   -0.314  3.245   1.188   0.890      -1.456     -0.386
H18   0.255   1.185   2.486   -0.397     -0.979     -0.216
H19   1.486   -1.169  2.383   -0.657     -0.046     -0.159
H20   1.811   -3.129  1.313   0.957      -1.212     1.093
H21   -0.256  -2.966  2.411   -0.893     -12.378    21.443
H22   -1.499  -1.713  0.265   0.404      4.494      -5.074
H23   -2.288  -2.199  1.601   -0.473     -0.028     0.254
H24   -1.020  -4.016  -0.131  -0.413     0.328      0.449
H25   0.940   -1.070  -1.126  0.549      -1.350     -1.256
H26   0.587   1.039   -2.418  1.174      0.254      -7.700

## C=CCC(=O)/C=C(\O)N(C)C

Energy above the relaxed shape: 4.621 eV

atom  x (Å)   y (Å)   z (Å)   Fx (eV/Å)  Fy (eV/Å)  Fz (eV/Å)
C1    -1.787  -3.528  1.433   -2.769     -2.240     5.077
C2    -1.840  -2.962  0.277   6.723      1.237      -1.859
C3    -0.316  -2.477  -0.286  -4.080     -2.284     -2.980
C4    -0.479  -1.022  -0.779  0.261      -5.172     0.763
O5    -1.307  -0.825  -1.697  -0.428     0.246      -0.293
C6    0.357   -0.247  -0.072  -6.226     8.685      -8.769
C7    0.269   1.203   -0.705  0.007      -6.927     3.330
O8    -0.580  1.386   -1.648  3.186      6.865      0.706
N9    1.016   2.086   -0.129  -0.644     3.412      -3.991
C10   0.852   3.451   -0.620  -6.107     0.842      2.471
C11   1.897   1.861   0.916   2.070      0.995      2.942
H12   -0.939  -3.732  2.244   -1.671     0.915      -2.376
H13   -2.859  -3.839  1.821   2.260      0.174      -0.400
H14   -2.531  -2.975  -0.485  -1.957     0.263      -0.882
H15   0.363   -2.652  0.496   0.958      0.073      0.936
H16   -0.076  -3.245  -1.202  -0.483     2.018      2.039
H17   0.980   -0.465  0.563   6.102      -2.386     6.346
H18   -1.079  0.650   -1.851  -2.268     -4.678     -0.713
H19   1.621   4.042   -0.861  3.730      1.314      -0.593
H20   0.258   4.079   0.256   1.456      -1.416     -1.900
H21   0.135   3.561   -1.482  0.763      -0.855     0.934
H22   2.502   2.861   0.979   -0.764     -2.084     0.180
H23   2.629   0.982   0.796   -1.370     1.322      0.101
H24   1.273   1.806   1.880   1.254      -0.319     -1.072

## CO[C@@H]1CC[C@@H]1F

Energy above the relaxed shape: 0.648 eV

atom  x (Å)   y (Å)   z (Å)   Fx (eV/Å)  Fy (eV/Å)  Fz (eV/Å)
C1    1.272   -1.844  0.263   2.423      -1.899     0.106
O2    0.070   -1.285  0.112   -3.437     0.625      -1.037
C3    -0.096  -0.012  0.637   2.937      0.182      -0.824
C4    -1.434  0.548   0.406   -2.679     -1.080     -0.275
C5    -0.987  1.214   -0.911  -1.481     -1.330     -1.990
C6    0.419   1.079   -0.394  -0.637     1.759      2.612
F7    1.426   0.847   -1.234  0.806      -0.404     -0.750
H8    1.480   -1.876  1.350   0.559      -0.417     -0.446
H9    2.095   -1.379  -0.295  -0.114     0.545      0.362
H10   1.237   -2.852  -0.221  -0.143     0.517      0.936
H11   0.351   0.042   1.630   -0.056     0.013      0.173
H12   -2.241  -0.254  0.359   0.891      1.219      -0.010
H13   -1.682  1.272   1.153   -0.270     0.353      0.493
H14   -1.457  2.200   -1.192  0.820      -1.067     0.187
H15   -1.143  0.411   -1.736  0.205      1.591      1.109
H16   0.635   1.988   0.234   0.180      -0.607     -0.645

## C/C(=C/Br)c1ccc(F)cc1

Energy above the relaxed shape: 0.526 eV

atom  x (Å)   y (Å)   z (Å)   Fx (eV/Å)  Fy (eV/Å)  Fz (eV/Å)
C1    -1.286  1.364   1.678   0.024      2.565      -2.044
C2    -0.068  0.522   1.412   -0.076     0.194      -0.126
C3    0.800   0.308   2.404   0.007      -0.002     0.041
Br4   2.405   -0.666  2.246   -0.032     0.012      -0.002
C5    0.079   -0.028  0.045   -0.011     -0.021     -0.014
C6    0.082   0.825   -1.060  0.009      0.041      0.002
C7    0.201   0.325   -2.351  0.011      0.017      0.002
C8    0.303   -1.043  -2.520  -0.021     -0.017     0.017
F9    0.412   -1.536  -3.764  0.005      -0.006     -0.013
C10   0.290   -1.922  -1.452  0.008      0.014      0.015
C11   0.180   -1.403  -0.167  0.002      -0.013     -0.031
H12   -1.303  1.726   2.704   0.010      0.164      -0.098
H13   -1.320  2.397   0.875   0.073      -3.073     2.422
H14   -2.191  0.785   1.494   -0.019     0.161      -0.155
H15   0.657   0.706   3.396   0.004      0.011      -0.009
H16   0.005   1.895   -0.913  0.003      -0.044     -0.012
H17   0.216   0.975   -3.212  0.003      -0.004     0.004
H18   0.365   -2.984  -1.630  -0.002     -0.003     -0.001
H19   0.169   -2.075  0.679   0.003      0.003      0.004

## OCC/C=C/OCc1ccncc1

Energy above the relaxed shape: 6.310 eV

atom  x (Å)   y (Å)   z (Å)   Fx (eV/Å)  Fy (eV/Å)  Fz (eV/Å)
O1    -2.182  -1.775  0.543   -14.202    -2.444     5.565
C2    -2.735  -0.523  1.160   3.603      -0.653     -1.519
C3    -1.763  0.152   2.167   2.674      -7.894     0.083
C4    -0.406  0.400   1.588   2.018      0.494      -0.746
C5    0.736   -0.336  1.883   -4.139     0.399      0.015
O6    1.928   -0.210  1.366   2.411      -0.363     -0.836
C7    2.178   0.778   0.287   -1.668     -1.205     5.612
C8    1.509   0.407   -0.835  -3.820     -2.793     -8.169
C9    1.026   1.273   -1.880  7.081      7.538      14.065
C10   0.448   1.090   -2.907  -6.161     -5.678     -11.271
N11   0.250   -0.308  -3.326  -0.855     0.813      -0.361
C12   0.604   -1.296  -2.494  1.382      12.156     2.024
C13   1.267   -0.864  -1.301  1.278      -3.938     2.372
H14   -1.445  -1.563  0.318   13.933     3.688      -4.344
H15   -2.773  0.124   0.288   -0.921     0.453      0.189
H16   -3.621  -0.818  1.604   -1.880     -0.192     0.586
H17   -2.195  0.833   2.700   -2.488     4.873      2.387
H18   -1.630  -0.678  3.219   -0.094     1.855      -3.189
H19   -0.285  1.197   0.772   -0.491     -1.056     1.341
H20   0.615   -1.232  2.514   0.384      0.667      -0.077
H21   3.174   0.751   0.196   3.681      0.249      -0.242
H22   1.803   1.611   0.784   -0.244     2.381      0.000
H23   1.219   2.403   -1.502  -0.592     -2.075     -1.236
H24   0.052   1.883   -3.562  0.325      -0.890     0.201
H25   0.558   -2.192  -2.752  -0.707     -7.647     -2.243
H26   1.658   -1.761  -0.724  -0.506     1.261      -0.207

## C#CCCSC(=O)CF

Energy above the relaxed shape: 0.239 eV

atom  x (Å)   y (Å)   z (Å)   Fx (eV/Å)  Fy (eV/Å)  Fz (eV/Å)
C1    3.724   -1.073  -0.961  -4.510     0.014      1.104
C2    2.511   -1.078  -0.651  4.253      -0.023     -1.217
C3    1.122   -1.062  -0.232  0.650      -0.787     2.184
C4    0.893   0.107   0.751   0.438      0.126      -0.120
S5    -0.775  0.133   1.400   -0.249     -0.041     0.180
C6    -1.580  0.816   -0.002  -0.846     -0.340     0.744
O7    -1.064  1.167   -1.015  1.104      0.333      -1.211
C8    -3.069  0.970   0.102   -0.907     1.335      0.773
F9    -3.565  0.585   1.335   0.127      -0.277     -0.116
H10   4.719   -1.064  -1.290  0.572      -0.006     -0.129
H11   0.481   -0.969  -1.060  -0.848     0.125      -1.030
H12   0.906   -2.030  0.297   0.044      0.838      -0.530
H13   1.080   1.053   0.222   -0.030     -0.267     0.326
H14   1.540   0.040   1.649   -0.252     -0.015     -0.689
H15   -3.581  0.423   -0.681  0.097      -0.182     -0.085
H16   -3.320  2.057   0.010   0.358      -0.834     -0.184